Vibrations, calculated (isolated molecules, harmonic)

C#CC/C=C\C=N\CC#N, C8H8N2

Frequencies (harmonic, cm-1): 23, 28, 73, 144, 159, 182, 250, 310, 330, 354, 402, 449, 537, 567, 636, 651, 661, 774, 921, 934, 954, 980, 1002, 1015, 1030, 1063, 1162, 1237, 1256, 1274, 1319, 1359, 1386, 1450, 1478, 1481, 1666, 1710, 2180, 2303, 3006, 3041, 3046, 3091, 3111, 3171, 3196, 3464
Zero-point energy: 363.8 kJ/mol
Entropy at 298.15 K (vibrations below 60 cm^-1 counted as 60): 428.3 J/(mol K)
Rotational constants (GHz): 4.342, 0.418, 0.408

OCc1cc2c(NO)nncc2cc1S, C9H9N3O2S

Frequencies (harmonic, cm-1): 57, 78, 122, 141, 162, 182, 222, 251, 258, 282, 319, 340, 362, 400, 422, 442, 477, 496, 532, 574, 590, 621, 673, 695, 729, 768, 790, 830, 886, 905, 914, 932, 963, 981, 995, 1051, 1070, 1086, 1160, 1201, 1226, 1245, 1289, 1327, 1360, 1375, 1382, 1413, 1426, 1445, 1470, 1508, 1518, 1562, 1597, 1621, 1666, 2687, 3044, 3104, 3177, 3178, 3183, 3518, 3535, 3830
Zero-point energy: 464.4 kJ/mol
Entropy at 298.15 K (vibrations below 60 cm^-1 counted as 60): 474.2 J/(mol K)
Rotational constants (GHz): 1.049, 0.327, 0.254

c1cncc(SCc2nnns2)c1, C7H6N4S2

Frequencies (harmonic, cm-1): 15, 29, 43, 94, 119, 231, 286, 311, 338, 405, 421, 492, 540, 602, 624, 655, 676, 718, 722, 735, 751, 812, 904, 937, 951, 978, 1009, 1037, 1045, 1054, 1128, 1134, 1138, 1215, 1255, 1259, 1278, 1287, 1351, 1438, 1451, 1478, 1498, 1608, 1617, 3077, 3142, 3171, 3181, 3193, 3213
Zero-point energy: 338.8 kJ/mol
Entropy at 298.15 K (vibrations below 60 cm^-1 counted as 60): 446.7 J/(mol K)
Rotational constants (GHz): 1.070, 0.497, 0.407

Nc1ccc(CC(O)(O)c2ccc(N)cc2)cc1, C14H16N2O2

Frequencies (harmonic, cm-1): 29, 32, 40, 65, 86, 169, 175, 199, 268, 277, 278, 286, 340, 345, 361, 377, 387, 411, 417, 419, 440, 483, 505, 515, 548, 577, 610, 633, 645, 650, 652, 723, 738, 762, 806, 832, 833, 834, 846, 852, 866, 916, 954, 957, 968, 975, 982, 1034, 1035, 1064, 1090, 1104, 1109, 1144, 1145, 1193, 1200, 1222, 1236, 1248, 1304, 1305, 1318, 1335, 1344, 1352, 1354, 1360, 1434, 1466, 1471, 1477, 1559, 1559, 1631, 1634, 1657, 1657, 1675, 1675, 3060, 3113, 3165, 3171, 3172, 3172, 3182, 3196, 3199, 3214, 3564, 3566, 3666, 3668, 3767, 3812
Zero-point energy: 736.6 kJ/mol
Entropy at 298.15 K (vibrations below 60 cm^-1 counted as 60): 536.0 J/(mol K)
Rotational constants (GHz): 1.572, 0.166, 0.159

C=C(C)CC(=O)/C=C(\O)[S@](C)=O, C8H12O3S

Frequencies (harmonic, cm-1): 16, 43, 55, 82, 120, 136, 172, 185, 215, 251, 267, 339, 359, 366, 386, 413, 445, 496, 576, 638, 689, 695, 730, 830, 848, 865, 914, 920, 924, 955, 959, 980, 999, 1043, 1070, 1103, 1137, 1155, 1246, 1295, 1324, 1328, 1404, 1420, 1428, 1452, 1458, 1468, 1471, 1490, 1499, 1626, 1684, 1710, 3030, 3049, 3050, 3090, 3110, 3133, 3143, 3146, 3162, 3167, 3227, 3236
Zero-point energy: 497.8 kJ/mol
Entropy at 298.15 K (vibrations below 60 cm^-1 counted as 60): 489.4 J/(mol K)
Rotational constants (GHz): 1.406, 0.441, 0.374

O=C(O)c1ccc(-c2ccccc2)[nH]1, C11H9NO2

Frequencies (harmonic, cm-1): 42, 66, 84, 119, 166, 192, 285, 303, 406, 411, 459, 502, 546, 551, 585, 626, 636, 682, 687, 705, 710, 773, 778, 810, 855, 890, 928, 944, 986, 990, 1006, 1016, 1048, 1062, 1086, 1102, 1152, 1174, 1203, 1233, 1261, 1314, 1333, 1355, 1399, 1428, 1479, 1493, 1508, 1557, 1609, 1631, 1658, 1775, 3174, 3184, 3193, 3201, 3211, 3254, 3272, 3652, 3783
Zero-point energy: 469.7 kJ/mol
Entropy at 298.15 K (vibrations below 60 cm^-1 counted as 60): 442.1 J/(mol K)
Rotational constants (GHz): 2.129, 0.334, 0.293